Distorted molecules: calculated forces (kcal/mol/Å, ±0.2) and positions (Å); atoms in the order of the SMILES, hydrogens last

**C=CCCCC1CC1**

Energy above the relaxed shape: 169.8 kcal/mol

22
forces, positions
C 48.2 654.4 389.2 -1.499 1.205 2.599
C -58.6 -690.2 -446.4 -1.671 0.370 1.955
C -193.9 69.3 40.5 -1.980 0.074 0.480
C 45.8 209.5 -119.9 -1.062 -0.560 -0.351
C 77.6 -40.9 47.7 0.107 0.445 -0.593
C -15.2 -86.2 -55.1 1.223 -0.072 -1.481
C 9.3 52.9 -12.6 2.692 0.000 -1.246
C 7.2 7.9 -130.6 2.146 -1.305 -0.863
H 25.4 -42.7 7.0 -1.887 2.286 2.238
H 16.0 -14.2 30.1 -1.289 1.352 3.613
H -14.0 57.4 -3.3 -1.368 -0.779 2.309
H 26.8 -47.1 24.0 -2.446 1.076 -0.020
H 48.2 48.2 13.7 -2.967 -0.698 0.444
H -31.8 -13.6 -27.3 -1.403 -0.582 -1.347
H 65.0 -198.2 62.9 -0.901 -1.426 -0.091
H -7.6 -12.7 15.1 -0.165 1.464 -0.921
H -24.6 32.5 -13.9 0.706 0.367 0.380
H 20.3 17.8 48.0 0.873 -0.381 -2.564
H 5.3 -0.9 12.1 2.953 0.733 -0.504
H -7.9 -1.3 1.0 3.375 0.070 -2.091
H -32.7 22.7 49.8 2.553 -2.059 -1.668
H -8.8 -24.5 68.1 2.192 -1.487 0.127

**C=C(C)CNC(=O)[C@@H](N)[S@@](C)=O**

Energy above the relaxed shape: 142.7 kcal/mol

26
forces, positions
C 1.9 -40.3 -19.6 -2.619 -1.403 2.510
C 15.4 -110.0 15.5 -1.804 -0.470 1.974
C -170.1 51.2 -142.6 -2.126 0.864 1.953
C 62.8 79.4 93.6 -0.455 -0.828 1.414
N -44.7 -126.0 -131.2 -0.173 -0.359 0.133
C -27.0 -48.7 -65.6 0.547 0.679 -0.281
O 41.1 74.7 65.2 0.919 1.547 0.409
C -98.2 -16.5 -37.0 0.777 0.799 -1.819
N 21.5 96.0 12.0 1.596 1.874 -2.136
S 264.4 303.1 -87.6 1.238 -0.841 -2.733
C -198.7 95.2 84.9 2.908 -0.815 -1.706
O -222.4 -271.8 128.3 0.443 -1.762 -2.263
H -21.9 50.2 -1.6 -2.264 -2.516 2.538
H 30.4 -8.0 9.3 -3.697 -1.154 2.689
H 37.8 -14.2 28.4 -3.266 1.086 2.009
H 25.7 -16.1 26.8 -2.196 1.260 0.855
H 73.9 82.4 70.0 -1.606 1.551 2.395
H -37.7 -26.1 -17.2 0.337 -0.175 2.049
H -6.3 -29.2 -9.0 -0.080 -1.793 1.646
H 23.8 84.5 69.9 -0.394 -1.224 -0.726
H 55.5 -13.5 36.7 -0.338 0.972 -2.350
H 29.7 -40.1 38.2 1.101 2.589 -2.783
H -23.3 -40.9 -61.6 1.882 2.431 -1.200
H 38.2 67.0 -12.9 3.415 0.042 -1.558
H -5.0 13.3 -27.2 2.557 -1.075 -0.641
H 133.2 -195.6 -65.7 3.350 -1.590 -1.862

**FCc1cc(C2CCC2)[nH]n1**

Energy above the relaxed shape: 6.3 kcal/mol

22
forces, positions
F -9.9 2.7 20.3 -3.942 -1.500 -0.607
C -13.8 -30.2 -7.7 -2.962 -1.834 -1.512
C 49.1 -27.5 10.8 -1.632 -1.493 -1.023
C -21.7 -17.1 -10.6 -1.078 -0.247 -0.663
C 67.1 -24.8 28.3 0.183 -0.492 -0.283
C -9.0 -3.6 -21.6 1.274 0.370 0.294
C 29.6 -1.8 -1.5 1.278 1.878 -0.072
C -12.7 1.4 5.4 1.804 2.148 1.367
C -14.1 15.0 19.0 1.225 0.760 1.765
N -35.9 32.1 -16.9 0.391 -1.864 -0.379
N -20.1 9.2 4.6 -0.704 -2.476 -0.872
H 6.9 21.3 2.3 -3.057 -2.929 -1.718
H 0.5 6.9 -23.8 -3.225 -1.266 -2.372
H -12.5 26.3 -0.7 -1.566 0.676 -0.673
H -0.9 -3.4 -2.7 2.257 -0.043 0.069
H -11.6 -6.8 11.7 1.916 2.210 -0.919
H -11.4 5.4 -1.0 0.277 2.240 -0.201
H 5.2 -6.0 -3.7 1.403 3.026 1.891
H -3.2 1.2 -2.6 2.895 2.144 1.426
H 6.9 -5.9 -3.0 1.746 0.186 2.522
H 7.8 4.1 -6.2 0.180 0.828 2.113
H 3.7 1.5 -0.2 1.210 -2.406 -0.190

**COC(=O)/C=C\C(=O)OC**

Energy above the relaxed shape: 88.4 kcal/mol

18
forces, positions
C -31.8 -112.1 -78.3 1.069 -2.836 0.018
O 42.8 23.5 28.3 0.518 -1.893 0.823
C 29.9 -11.9 -23.4 -0.759 -1.670 0.679
O -50.9 -54.0 -50.6 -1.470 -2.287 -0.013
C -43.9 92.0 132.9 -1.217 -0.590 1.404
C -27.3 8.2 -64.7 -0.947 0.722 1.248
C -25.9 108.3 222.0 -0.375 1.172 -0.152
O 44.1 -90.7 -139.2 0.011 0.495 -0.963
O 10.0 -23.3 -91.3 -0.088 2.535 0.063
C -350.3 233.7 94.5 0.572 3.017 -1.250
H -5.1 17.3 23.4 0.989 -2.671 -1.092
H 5.2 7.3 22.4 2.114 -3.041 0.156
H 36.3 54.9 11.7 0.446 -3.890 0.042
H 20.8 2.1 -44.0 -1.778 -0.825 2.397
H 12.2 -25.4 0.7 -1.421 1.570 1.786
H -4.1 -0.4 8.9 -0.053 2.847 -2.125
H -3.2 -76.6 -21.7 0.648 4.233 -1.008
H 341.3 -152.8 -31.8 1.349 2.677 -1.335

**C[S@@](=O)c1cc(-c2ccc(N)cc2)n[nH]1**

Energy above the relaxed shape: 245.9 kcal/mol

26
forces, positions
C -199.7 -52.6 105.3 4.218 -1.027 -2.007
S -37.9 63.5 101.3 3.407 0.230 -2.921
O -10.6 -46.7 -113.1 2.882 -0.231 -4.139
C 152.7 -4.9 -84.8 1.768 0.217 -2.024
C 10.1 92.0 276.7 1.399 0.404 -0.834
C 7.6 -44.4 -112.9 0.058 0.111 -0.642
C -80.2 115.9 198.1 -0.846 0.073 0.385
C 118.3 -93.6 -206.4 -2.231 -0.296 0.471
C 217.0 176.2 174.2 -3.129 -0.465 1.383
C -3.6 12.4 149.9 -2.735 0.426 2.477
N -93.0 -294.7 -269.0 -3.666 0.469 3.859
C -98.0 -209.4 -411.4 -1.400 1.139 2.838
C 38.7 -41.9 29.5 -0.545 0.989 1.590
N 21.9 -22.0 -37.5 -0.349 -0.381 -1.819
N -160.4 -61.9 -98.0 0.824 -0.387 -2.614
H 11.1 3.0 -4.2 4.303 -0.748 -0.961
H 199.5 -21.1 -107.8 4.946 -1.100 -2.558
H 11.5 48.6 6.1 3.694 -2.076 -2.093
H -2.8 -12.1 -64.3 1.905 0.775 0.167
H -9.3 23.1 23.1 -2.399 -0.919 -0.482
H -236.1 -86.1 -42.8 -3.955 -0.743 1.168
H 47.1 250.1 119.2 -3.415 1.192 4.228
H 72.3 41.2 69.6 -4.669 0.264 3.304
H 51.6 125.2 237.7 -1.235 1.534 3.619
H -52.5 6.9 7.3 0.600 1.222 1.615
H 24.6 33.1 54.1 0.659 -0.790 -3.603

**N#CCC(=O)/C=C(\O)C(F)F**

Energy above the relaxed shape: 12.2 kcal/mol

16
forces, positions
N -2.8 -0.9 1.0 -1.750 0.384 3.108
C 3.2 1.1 -1.2 -0.739 0.723 2.667
C -0.6 -0.5 0.0 0.536 1.136 2.090
C 0.1 -0.1 0.1 0.847 0.535 0.724
O 0.2 0.1 0.1 2.011 0.622 0.329
C -0.9 0.3 0.8 -0.200 -0.071 -0.061
C 2.3 -4.9 -4.0 0.103 -0.558 -1.289
O -0.8 0.4 0.5 1.303 -0.540 -1.836
C 19.9 -70.6 -27.1 -0.914 -1.195 -2.201
F 5.3 -1.3 -4.0 -2.095 -1.336 -1.569
F 1.1 -5.9 3.6 -1.107 -0.393 -3.272
H 0.0 -0.1 0.0 1.352 0.877 2.761
H -0.1 0.4 0.0 0.544 2.221 1.975
H 0.0 0.0 0.1 -1.208 -0.144 0.311
H 0.1 0.2 0.1 1.896 -0.094 -1.181
H -27.2 81.9 30.1 -0.511 -2.364 -2.627

**CN(COC(F)(F)F)N=O**

Energy above the relaxed shape: 97.0 kcal/mol

15
forces, positions
C 83.1 -12.1 -140.9 1.141 -0.027 -1.326
N 13.2 -178.7 34.6 -0.151 0.301 -1.006
C -1.0 14.9 -191.7 -0.958 -0.707 -0.116
O 128.2 -53.4 210.1 -0.348 -0.934 0.931
C 221.9 -52.0 -15.8 -0.359 -0.064 2.044
F -45.7 -59.3 8.1 0.581 1.017 1.838
F -24.5 24.3 -80.2 0.108 -0.707 3.242
F -182.7 82.8 42.8 -1.440 0.354 2.195
N -23.9 267.4 -37.4 -0.630 1.368 -0.842
O -41.1 -79.9 40.8 0.042 2.419 -1.371
H -18.4 -21.0 10.7 1.377 -1.070 -1.302
H 0.2 28.7 14.6 1.974 0.399 -0.818
H -21.1 1.3 85.2 1.401 0.144 -2.606
H -80.3 28.4 5.6 -1.786 -0.142 -0.036
H -7.8 8.8 13.3 -1.020 -1.615 -0.746

**NC(=O)N1CCN([N+](=O)[O-])CC1**

Energy above the relaxed shape: 204.5 kcal/mol

22
forces, positions
N -254.2 -54.2 68.9 1.498 -1.593 -1.970
C 97.8 -39.1 24.7 1.580 -1.016 -0.754
O -5.2 49.7 51.2 2.748 -0.690 -0.577
N 38.9 12.0 -153.6 0.596 -1.196 0.330
C -105.2 -146.7 50.3 -0.671 -1.069 -0.347
C 2.4 132.3 -90.2 -1.347 0.183 -0.554
N 72.8 -48.8 -30.4 -1.200 1.062 0.654
N 461.0 34.9 466.1 -1.816 2.283 0.395
O -31.1 -72.3 -90.5 -1.369 3.369 1.546
O -442.6 59.2 -368.9 -2.595 2.325 -0.251
C -173.7 -19.5 205.2 0.359 1.095 1.008
C -11.0 -77.6 75.6 0.817 -0.241 1.331
H 47.2 37.4 -28.3 0.786 -2.400 -1.922
H 127.7 -14.6 -72.3 2.270 -1.623 -2.437
H 7.8 33.8 51.4 -0.772 -1.736 -1.319
H 21.0 25.3 -51.7 -1.352 -1.654 0.508
H -33.5 -25.7 49.0 -0.674 0.753 -1.478
H 57.4 -40.6 38.1 -2.437 0.379 -1.056
H 23.5 -8.9 -46.8 0.211 1.642 2.028
H 105.5 105.7 -140.3 0.910 1.531 0.406
H 11.0 18.1 -0.3 0.147 -0.675 2.121
H -17.5 39.6 -7.3 1.844 -0.536 1.691